# Conformers, computed (gas phase, atoms numbered as in the SMILES, hydrogens last, machine-learned potential, ±0.1 kcal/mol)

## CO[C@@](Cl)(c1nnccc1C)[C@@H](O)C(C)=O

conformer: shape, energy above the lowest (kcal/mol)
- 1: C1-O2-C3-Cl4 68°; O2-C3-C5-N6 137°; O2-C3-C12-O13 173°; C3-C12-O13-H26 60°; C3-C12-C14-C15 -131°; hydrogen bond O13-H···N6 2.01 Å, 0.00
- 2: C1-O2-C3-Cl4 -57°; O2-C3-C5-N6 -156°; O2-C3-C12-O13 -81°; C3-C12-O13-H26 121°; C3-C12-C14-C15 63°; hydrogen bond O13-H···O16 1.88 Å, 2.66
- 3: C1-O2-C3-Cl4 52°; O2-C3-C5-N6 116°; O2-C3-C12-O13 44°; C3-C12-O13-H26 124°; C3-C12-C14-C15 59°; hydrogen bond O13-H···O16 1.85 Å, 2.89
- 4: C1-O2-C3-Cl4 64°; O2-C3-C5-N6 130°; O2-C3-C12-O13 72°; C3-C12-O13-H26 79°; C3-C12-C14-C15 124°, 3.57

## C=CCC1=C[C@@H]1C(=C)C

- 1: C1-C2-C3-C4 -119°; C2-C3-C4-C5 1°; C5-C6-C7-C8 -19°, 0.00
- 2: C1-C2-C3-C4 120°; C2-C3-C4-C5 -3°; C5-C6-C7-C8 -21°, 0.06
- 3: C1-C2-C3-C4 7°; C2-C3-C4-C5 -123°; C5-C6-C7-C8 -18°, 0.16
- 4: C1-C2-C3-C4 124°; C2-C3-C4-C5 -132°; C5-C6-C7-C8 -15°, 0.33